Geometry, calculated (isolated molecules, Å, at the energy minimum)

30
C11H16O2Si
H 2.39 -0.07 -0.66
C 0.52 -1.08 -2.35
H -1.08 1.05 -2.89
Si -1.13 0.40 3.34
H -0.52 -2.92 -1.87
H 0.21 -1.08 -3.39
C -0.30 1.30 -2.19
H 0.79 3.89 -0.28
C 0.65 0.33 -1.84
C -0.51 -1.88 -1.53
H -0.99 3.31 -1.91
H 1.48 -1.58 -2.29
C 0.75 2.90 -0.72
H -1.00 0.00 0.36
H 0.80 -0.42 2.05
H -1.22 1.71 2.66
H -2.50 -0.10 3.59
C -0.88 -0.97 0.86
O -0.15 -2.05 2.92
C -0.11 -1.87 -0.07
H -1.50 -1.45 -1.65
C 1.65 0.67 -0.93
C -0.25 2.57 -1.63
H -0.41 0.56 4.62
O 0.83 -2.54 0.32
C 1.70 1.94 -0.38
C -0.22 -0.81 2.22
H 0.40 -2.62 2.37
H 2.49 2.19 0.33
H -1.89 -1.39 0.97

Structure: O=C(CCc1ccccc1)C[C@H](O)[SiH3]

15
C4H7ClO2S
H -1.02 2.85 0.46
S -0.28 -1.86 1.41
Cl 1.31 2.98 0.07
C 0.29 -1.52 -0.31
H -1.35 -1.20 -1.22
H 1.50 0.14 0.38
O -0.64 -1.86 -1.28
O -1.54 0.67 -0.60
H -0.62 -3.13 1.17
H 1.15 0.14 -1.34
C 0.72 -0.06 -0.36
C -0.19 2.17 0.61
H 1.16 -2.16 -0.48
C -0.43 0.90 -0.17
H -0.07 1.93 1.66

Structure: O=C(CCl)C[C@H](O)S

19
C6H9FO3
H 2.37 -0.13 -2.42
O 0.75 0.66 -1.30
H 1.15 0.68 1.59
C 0.92 -0.70 -0.88
F -2.58 -0.01 -0.95
H -1.53 1.71 -0.97
C 0.75 -0.94 0.61
H 1.03 -1.98 0.80
O 1.61 -0.14 1.38
H 2.78 0.44 -0.71
C -2.08 1.08 -0.27
H -2.91 1.64 0.16
C -0.72 -0.76 1.01
H -1.35 -1.42 0.42
C 2.05 0.05 -1.41
O -0.69 1.55 1.56
H -0.82 -1.01 2.07
H 0.42 -1.42 -1.52
C -1.13 0.68 0.84

Structure: O=C(CF)C[C@H](O)[C@@H]1CO1